## Proton affinities, computed (gas phase, 298.15 K, ±0.02 eV)

### CC(CC#N)C[N+](=O)[O-]

{"ion_formed": "CC(CC#[NH+])C[N+](=O)[O-]", "atom": "N", "proton_affinity_ev": 8.276}

### CC(CC=O)CC(N)=O

{"ion_formed": "CC(CC=O)CC(N)=[OH+]", "atom": "O", "proton_affinity_ev": 9.647}

### CC(CCN)CC(=O)O

{"ion_formed": "CC(CC[NH3+])CC(=O)O", "atom": "N", "proton_affinity_ev": 10.069}